Computed conformers (isolated molecules, atoms numbered as in the SMILES, hydrogens last, ±0.4 kJ/mol):

CC/C=C/C=N\Br

conformer: shape | energy above the lowest (kJ/mol)
1: C1-C2-C3-C4 0°; C3-C4-C5-N6 180° | 0.00
2: C1-C2-C3-C4 118°; C3-C4-C5-N6 180° | 0.85
3: C1-C2-C3-C4 121°; C3-C4-C5-N6 39° | 21.25
4: C1-C2-C3-C4 -118°; C3-C4-C5-N6 39° | 21.51

CC/C=C\C=N/Br

1: C1-C2-C3-C4 116°; C3-C4-C5-N6 -179° | 0.00
2: C1-C2-C3-C4 0°; C3-C4-C5-N6 -179° | 12.47
3: C1-C2-C3-C4 126°; C3-C4-C5-N6 64° | 14.55
4: C1-C2-C3-C4 129°; C3-C4-C5-N6 -68° | 14.76
5: C1-C2-C3-C4 32°; C3-C4-C5-N6 63° | 22.44

C=C/C=C/N(C)CC(C)=O

1: C1-C2-C3-C4 -179°; C3-C4-N5-C6 150°; C4-N5-C7-C8 -73°; N5-C7-C8-C9 -30° | 0.00
2: C1-C2-C3-C4 180°; C3-C4-N5-C6 -5°; C4-N5-C7-C8 87°; N5-C7-C8-C9 -52° | 0.97
3: C1-C2-C3-C4 -179°; C3-C4-N5-C6 8°; C4-N5-C7-C8 -80°; N5-C7-C8-C9 178° | 2.46
4: C1-C2-C3-C4 179°; C3-C4-N5-C6 -9°; C4-N5-C7-C8 -146°; N5-C7-C8-C9 37° | 2.72
5: C1-C2-C3-C4 -179°; C3-C4-N5-C6 -164°; C4-N5-C7-C8 -68°; N5-C7-C8-C9 -26° | 3.36

C=C/C=C\N(C)CC(C)=O

1: C1-C2-C3-C4 -180°; C3-C4-N5-C6 3°; C4-N5-C7-C8 91°; N5-C7-C8-C9 -48° | 0.00
2: C1-C2-C3-C4 -178°; C3-C4-N5-C6 -163°; C4-N5-C7-C8 84°; N5-C7-C8-C9 11° | 1.11
3: C1-C2-C3-C4 177°; C3-C4-N5-C6 3°; C4-N5-C7-C8 -83°; N5-C7-C8-C9 179° | 1.60
4: C1-C2-C3-C4 175°; C3-C4-N5-C6 140°; C4-N5-C7-C8 -155°; N5-C7-C8-C9 49° | 6.05